**Calculated conformers (gas phase, atoms numbered as in the SMILES, hydrogens last, ±0.1 kcal/mol)**

**CC(C)[C@@H](Br)CCC1CCC1**

conformer  shape                                                                     ΔE (kcal/mol)
1          C1-C2-C4-Br5 -65°; C2-C4-C6-C7 167°; C4-C6-C7-C8 180°; C6-C7-C8-C9 -173°  0.00
2          C1-C2-C4-Br5 -66°; C2-C4-C6-C7 59°; C4-C6-C7-C8 174°; C6-C7-C8-C9 173°    0.30
3          C1-C2-C4-Br5 -65°; C2-C4-C6-C7 170°; C4-C6-C7-C8 -65°; C6-C7-C8-C9 -178°  0.47
4          C1-C2-C4-Br5 164°; C2-C4-C6-C7 167°; C4-C6-C7-C8 -179°; C6-C7-C8-C9 67°   0.51
5          C1-C2-C4-Br5 164°; C2-C4-C6-C7 167°; C4-C6-C7-C8 179°; C6-C7-C8-C9 -174°  0.51

**CC(C)[C@@H](Br)CCN(C)C**

conformer  shape                                                                    ΔE (kcal/mol)
1          C1-C2-C4-Br5 -65°; C2-C4-C6-C7 166°; C4-C6-C7-N8 -56°; C6-C7-N8-C9 166°  0.00
2          C1-C2-C4-Br5 61°; C2-C4-C6-C7 56°; C4-C6-C7-N8 51°; C6-C7-N8-C9 66°      0.13
3          C1-C2-C4-Br5 -71°; C2-C4-C6-C7 167°; C4-C6-C7-N8 -57°; C6-C7-N8-C9 167°  0.32
4          C1-C2-C4-Br5 -65°; C2-C4-C6-C7 166°; C4-C6-C7-N8 177°; C6-C7-N8-C9 69°   1.25
5          C1-C2-C4-Br5 60°; C2-C4-C6-C7 59°; C4-C6-C7-N8 166°; C6-C7-N8-C9 67°     1.71

**CC(C)[C@@H](Br)CCc1ccc([N+](=O)[O-])cc1**

conformer  shape                                                                                         ΔE (kcal/mol)
1          C1-C2-C4-Br5 -65°; C2-C4-C6-C7 170°; C4-C6-C7-C8 -58°; C6-C7-C8-C9 103°; C10-C11-N12-O13 1°   0.00
2          C1-C2-C4-Br5 -70°; C2-C4-C6-C7 171°; C4-C6-C7-C8 -59°; C6-C7-C8-C9 102°; C10-C11-N12-O13 0°   0.40
3          C1-C2-C4-Br5 62°; C2-C4-C6-C7 177°; C4-C6-C7-C8 -58°; C6-C7-C8-C9 106°; C10-C11-N12-O13 1°    0.77
4          C1-C2-C4-Br5 -65°; C2-C4-C6-C7 167°; C4-C6-C7-C8 180°; C6-C7-C8-C9 78°; C10-C11-N12-O13 178°  1.01
5          C1-C2-C4-Br5 -66°; C2-C4-C6-C7 59°; C4-C6-C7-C8 59°; C6-C7-C8-C9 66°; C10-C11-N12-O13 1°      1.44